Bond lengths and angles (computed, gas phase, atoms numbered as in the SMILES, hydrogens last)

**CC#C[C@@H]1CC[C@@H]([S@](C)=O)C1=O**

bond: length (Å)
C1-C2: 1.459
C2#C3: 1.206
C3-C4: 1.451
C4-C5: 1.534
C5-C6: 1.536
C6-C7: 1.536
C7-S8: 1.826
S8-C9: 1.791
S8=O10: 1.484
C7-C11: 1.528
C11=O12: 1.203
C11-C4: 1.523

angle: value (degrees)
C1-C2-C3: 179.1
C2-C3-C4: 178.8
C3-C4-C5: 116.2
C3-C4-C11: 114.6
C5-C4-C11: 101.7
C4-C5-C6: 103.8
C5-C6-C7: 105.3
C6-C7-S8: 108.6
C6-C7-C11: 105.5
S8-C7-C11: 110.5
C7-S8-C9: 98.8
C7-S8-O10: 105.9
C9-S8-O10: 107.2
C7-C11-O12: 125.2

**C=C[C@@H](F)N/C=C/SC**

bond: length (Å)
C1=C2: 1.329
C2-C3: 1.497
C3-F4: 1.402
C3-N5: 1.410
N5-C6: 1.391
C6=C7: 1.340
C7-S8: 1.751
S8-C9: 1.805

angle: value (degrees)
C1-C2-C3: 123.8
C2-C3-F4: 109.4
C2-C3-N5: 110.6
F4-C3-N5: 111.8
C3-N5-C6: 121.2
N5-C6-C7: 125.9
C6-C7-S8: 120.3
C7-S8-C9: 99.8

**C#CN1C=CCC1**

bond: length (Å)
C1#C2: 1.207
C2-N3: 1.343
N3-C4: 1.409
C4=C5: 1.334
C5-C6: 1.510
C6-C7: 1.535
C7-N3: 1.477

angle: value (degrees)
C1-C2-N3: 178.2
C2-N3-C4: 121.3
C2-N3-C7: 119.4
C4-N3-C7: 107.1
N3-C4-C5: 111.9
C4-C5-C6: 109.3
C5-C6-C7: 102.3
C6-C7-N3: 103.3